Calculated reaction thermochemistry (isolated molecules, 298.15 K, from a machine-learned potential, ±3 kJ/mol):

reaction: type; reaction enthalpy (kJ/mol)
FC(F)(F)COCC1CC1 + hydrogen, [H][H] ⇌ CCCCOCC(F)(F)F: opening of the three-membered ring with hydrogen; -153
FC(F)(F)COCC1CC1 + methane, C ⇌ CCOCC1CC1 + fluoroform, FC(F)F: exchange of groups with methane; 23
FC(F)(F)COCC1CCC1 + methane, C ⇌ methylcyclobutane, CC1CCC1 + COCC(F)(F)F: exchange of groups with methane; 25
FC(F)(F)COCC1CCC1 + hydrogen, [H][H] ⇌ CCC(C)COCC(F)(F)F: opening of the four-membered ring with hydrogen; -147